Computed geometry (gas phase, Å, at the energy minimum)

29
C13H11F3O2
F -0.68 -0.08 7.09
C -0.76 -0.29 3.17
C 1.02 -0.13 -2.98
H 1.04 -1.11 -6.70
O 1.06 0.15 -1.63
C -1.23 -0.04 4.40
C -0.55 0.77 2.20
H 0.15 -0.47 0.66
C -1.69 -0.77 6.54
C 1.97 -1.39 -4.78
O -1.44 -1.10 5.26
H -1.47 0.94 4.78
C 0.62 1.39 -1.24
C -0.08 0.54 0.96
F -2.78 -0.01 6.67
H -0.78 1.78 2.51
H -0.55 -1.31 2.88
H 2.70 -2.10 -5.15
C 0.08 0.42 -3.83
C 1.97 -1.04 -3.44
H 0.76 2.18 -1.96
H -0.13 2.61 0.25
C 1.04 -0.84 -5.66
F -1.86 -1.88 7.23
C 0.13 1.59 -0.01
H -0.67 1.10 -3.45
H -0.64 0.49 -5.85
H 2.68 -1.45 -2.75
C 0.10 0.06 -5.18

Structure: FC(F)(F)O/C=C/C=C/C=C\Oc1ccccc1

29
C13H11F3O2
F -2.92 6.28 1.81
C -2.30 3.62 1.55
C 2.36 -4.02 -3.02
C 1.53 -2.44 -1.42
C 2.51 -4.97 -2.01
O -2.10 4.40 2.68
H 2.63 -4.27 -4.03
H 2.25 -5.37 0.09
C -0.80 0.78 -0.25
C -1.45 2.63 1.28
C 1.88 -2.76 -2.73
C -2.95 5.43 2.84
F -2.62 6.07 3.93
H 1.35 -3.13 0.61
C 1.20 -0.62 0.02
H 0.63 0.78 1.42
C 1.66 -3.38 -0.40
H 2.07 -0.95 0.56
H -2.47 2.00 -0.52
H -0.61 2.47 1.94
F -4.22 5.01 2.95
H -1.04 0.24 -1.16
H 1.76 -2.01 -3.50
H 2.89 -5.95 -2.23
O 1.02 -1.18 -1.22
C -1.62 1.79 0.11
H -3.17 3.87 0.95
C 0.37 0.33 0.47
C 2.15 -4.64 -0.70

Structure: FC(F)(F)O/C=C/C=C\C=C/Oc1ccccc1